# Geometry, computed (isolated molecules, Å, at the energy minimum)

## O=C(N[C@@H]1CC[C@](O)(C(F)F)SC1)c1nnn[nH]1, C8H11F2N5O2S

29
C8H11F2N5O2S
H -0.806 0.907 -0.964
N 0.968 2.586 3.638
C 0.609 -2.104 -0.100
N -0.761 1.382 3.203
C 1.259 -0.738 0.048
H 1.706 -0.475 -2.026
C 1.164 0.064 -1.248
C -1.052 -0.972 -1.950
O -0.423 -1.659 -2.996
F -3.135 -1.783 -2.689
H 0.700 -2.686 0.816
H -0.318 -0.202 1.394
H -0.261 0.871 -2.638
S -1.166 -1.998 -0.432
N -1.030 2.252 4.211
C -0.269 0.310 -1.703
N 0.652 -0.034 1.165
N 0.004 2.980 4.480
C -2.497 -0.641 -2.319
H -3.050 -0.183 -1.499
H 2.312 -0.874 0.295
C 0.488 1.609 2.865
H 1.087 -2.650 -0.911
C 1.295 0.952 1.807
O 2.439 1.324 1.592
F -2.525 0.190 -3.384
H 1.885 2.999 3.633
H -0.941 -2.447 -3.187
H 1.665 1.020 -1.101

Rotational constants (GHz): 0.741, 0.189, 0.175

## O=C(NC1CCC1)[C@@]12CCCC[C@H]1NC2, C12H20N2O

35
C12H20N2O
C -0.606 -0.551 2.252
H 2.487 0.566 -2.605
H -1.228 -0.845 -1.351
H -0.035 -1.473 2.332
C 1.133 0.601 -0.949
H -2.476 0.131 4.622
C -0.883 -0.295 -2.228
C -2.093 -0.773 2.582
H 0.329 1.339 -2.759
H -2.702 0.018 2.143
H 1.354 -2.055 -1.531
C 2.176 -0.097 -1.794
H -1.503 -1.350 4.611
H 1.600 2.725 -1.293
H 0.434 0.183 4.127
H 1.255 2.407 0.438
H 0.296 -0.602 -3.996
C -0.080 0.913 -1.831
H -0.688 1.327 3.352
C 1.488 -1.359 -2.359
C 0.129 -1.124 -3.050
C 0.860 -0.224 0.323
N -0.426 2.036 -0.918
C -1.754 -0.449 4.055
H -2.531 -1.740 2.342
O 1.667 -1.056 0.713
H -0.304 -2.092 -3.303
H -0.834 0.829 0.639
H 2.155 -1.847 -3.071
N -0.285 0.053 0.990
H 3.054 -0.386 -1.221
H -0.793 2.855 -1.386
C -0.484 0.275 3.553
H -1.751 -0.050 -2.842
C 1.037 2.110 -0.586

Rotational constants (GHz): 1.105, 0.378, 0.368

## O=C(NC1CCC1)[C@@H]1CCCC[C@@H]1NO, C11H20N2O2

35
C11H20N2O2
C -1.340 -3.526 1.507
C -0.254 -2.435 1.596
O 1.475 -1.085 -0.164
C 0.357 3.150 -0.896
H -1.266 -4.255 0.705
C -1.030 1.829 -2.533
H -1.194 -0.274 -2.048
H 0.425 0.229 -2.527
C 0.949 1.860 -0.335
C -0.340 -2.534 3.132
H -0.511 3.428 -0.292
H 3.546 2.810 -1.353
N 2.178 1.528 -1.053
H 0.580 -2.427 3.702
H 0.703 -2.799 1.232
H -1.744 -4.243 3.616
H -1.350 -0.691 1.151
H -0.175 -4.709 2.935
C -0.461 0.532 -1.967
H -1.088 -1.839 3.517
C -0.056 2.990 -2.356
H 1.091 3.949 -0.786
H 0.834 2.804 -2.958
H 1.169 1.992 0.732
H 2.474 0.608 -0.741
C 0.394 -0.581 0.111
H -1.966 2.061 -2.016
H -0.971 1.053 0.042
C -0.947 -3.942 2.942
H -0.506 3.916 -2.716
C -0.075 0.726 -0.496
H -2.333 -3.074 1.496
N -0.488 -1.169 0.960
O 3.194 2.419 -0.551
H -1.275 1.698 -3.588

Rotational constants (GHz): 1.213, 0.282, 0.252

## O=C(NC1CCC1)[C@@H]1CCCC[C@H]1NO, C11H20N2O2

35
C11H20N2O2
O 1.117 0.368 -1.422
C 1.530 2.006 2.583
H -1.780 0.119 -0.299
H -0.015 -2.000 2.012
H -3.233 1.299 -3.167
N 0.748 -2.008 1.341
H -3.627 -1.552 -3.810
H 2.520 -1.273 3.058
H 2.230 -0.714 0.684
C 1.836 -0.467 2.789
H -3.596 0.078 -1.929
H -0.799 0.704 -3.004
C 0.199 0.366 -0.619
H 1.999 2.982 2.713
H -0.488 0.405 1.429
C -2.786 -0.870 -3.721
H 1.987 1.899 0.484
H 0.420 2.612 0.824
H 0.613 -2.879 -0.338
O 0.064 -2.222 0.095
H -2.482 -0.546 -4.714
C -2.939 0.333 -2.762
H 3.395 0.960 2.394
H -1.876 -1.989 -2.069
C -1.572 -1.326 -2.879
C 1.111 1.825 1.132
C 0.458 0.459 0.876
H 0.648 1.986 3.230
N -1.109 0.387 -0.999
C 1.367 -0.680 1.354
H -0.708 -1.743 -3.389
H 2.782 1.007 4.039
H 0.969 -0.549 3.456
C 2.484 0.895 2.996
C -1.468 0.129 -2.368

Rotational constants (GHz): 1.287, 0.322, 0.283